# Bonds broken and formed (calculated, gas phase, 298.15 K, bond dissociation enthalpies in kJ/mol, machine-learned potential, ±2 kJ/mol)

CC=C=CCC(=O)O + Br -> O=C(O)CC=C=CBr + C
Broken: C-C in CC=C=CCC(=O)O 331.9, Br-H in Br 364.7
Formed: C-Br in O=C(O)CC=C=CBr 237.7, C-H in C 438.0
ΔH = 696.6 - 675.7 = 20.9 kJ/mol